# Conformers of CN(c1cnnnc1)[C@H]1CN[C@@H]2[C@H]1NCN2Cc1ncncn1 (calculated, isolated molecules, atoms numbered as in the SMILES, hydrogens last, from a machine-learned potential, ±0.1 kcal/mol)

conformer: shape, relative energy (kcal/mol)
- 1: C1-N2-C3-C4 -178°; C1-N2-C9-C10 -26°; C15-N16-C17-C18 55°; N16-C17-C18-N19 -94°, 0.00
- 2: C1-N2-C3-C4 8°; C1-N2-C9-C10 -35°; C15-N16-C17-C18 -58°; N16-C17-C18-N19 -99°; hydrogen bond N11-H···N19 2.25 Å, 0.75
- 3: C1-N2-C3-C4 -177°; C1-N2-C9-C10 -23°; C15-N16-C17-C18 -76°; N16-C17-C18-N19 -90°, 1.23
- 4: C1-N2-C3-C4 132°; C1-N2-C9-C10 42°; C15-N16-C17-C18 -144°; N16-C17-C18-N19 129°; hydrogen bond N11-H···N23 2.19 Å, 1.44
- 5: C1-N2-C3-C4 2°; C1-N2-C9-C10 -5°; C15-N16-C17-C18 -64°; N16-C17-C18-N19 -140°, 2.76